# Bond lengths and angles of C(=C(/c1ccccc1)C1CC1)/C1CCC1, calculated (isolated molecules, atoms numbered as in the SMILES, hydrogens last)

| bond | length (Å) |
| --- | --- |
| C1=C2 | 1.341 |
| C2-C3 | 1.486 |
| C3:C4 | 1.397 |
| C4:C5 | 1.390 |
| C5:C6 | 1.391 |
| C6:C7 | 1.390 |
| C7:C8 | 1.391 |
| C2-C9 | 1.490 |
| C9-C10 | 1.508 |
| C10-C11 | 1.506 |
| C1-C12 | 1.486 |
| C12-C13 | 1.550 |
| C13-C14 | 1.543 |
| C14-C15 | 1.543 |
| C8:C3 | 1.397 |
| C11-C9 | 1.498 |
| C15-C12 | 1.553 |

| angle | value (degrees) |
| --- | --- |
| C2-C1-C12 | 126.8 |
| C1-C2-C3 | 122.2 |
| C1-C2-C9 | 122.7 |
| C3-C2-C9 | 115.0 |
| C2-C3-C4 | 120.7 |
| C2-C3-C8 | 120.7 |
| C4-C3-C8 | 118.5 |
| C3-C4-C5 | 120.7 |
| C4-C5-C6 | 120.2 |
| C5-C6-C7 | 119.6 |
| C6-C7-C8 | 120.1 |
| C7-C8-C3 | 120.8 |
| C2-C9-C10 | 119.2 |
| C2-C9-C11 | 122.2 |